Isomers (computed, isolated molecules, 298.15 K, from a machine-learned potential, ±2 kJ/mol):

**C5H7F3O**

isomer: enthalpy above the lowest of these (kJ/mol)
CCC(=O)CC(F)(F)F: 0.0
C[C@@H](C=O)CC(F)(F)F: 13.2
CCCC(=O)C(F)(F)F: 31.7
FC(F)(F)[C@@H]1CCCO1: 33.8
FC(F)(F)OC1CCC1: 76.5
CC[C@@H]1O[C@H]1C(F)(F)F: 111.1

**C9H11NO2**

NC(=O)c1ccc(CCO)cc1: 0.0
NCc1ccc(CC(=O)O)cc1: 2.2
CN(C)c1ccc(C(=O)O)cc1: 20.7
CN(C)c1cccc(C(=O)O)c1: 26.6
CC(=O)Oc1ccc(CN)cc1: 38.8
COc1cccc(NC(C)=O)c1: 42.4
COCc1ccc(C(N)=O)cc1: 48.0
CC(C)c1cccc([N+](=O)[O-])c1: 286.7